## Calculated effects of one substituent (isolated molecules, 298.15 K, ±0.5 kcal/mol)

### Bond dissociation enthalpy

| substituent | molecule | product | bond dissociation enthalpy (kcal/mol) |
| --- | --- | --- | --- |
| vinyl | C=Cc1nccs1 | C=Cc1nc[c]s1 + [H] | 118.4 |
| acetoxy | CC(=O)Oc1nccs1 | CC(=O)Oc1nc[c]s1 + [H] | 118.4 |
| isopropyl | CC(C)c1nccs1 | CC(C)c1nc[c]s1 + [H] | 118.5 |
| bromo | Brc1nccs1 | Brc1nc[c]s1 + [H] | 118.5 |
| phenyl | c1ccc(-c2nccs2)cc1 | [c]1cnc(-c2ccccc2)s1 + [H] | 118.6 |
| methylthio | CSc1nccs1 | CSc1nc[c]s1 + [H] | 118.6 |
| dimethylamino | CN(C)c1nccs1 | CN(C)c1nc[c]s1 + [H] | 118.7 |
| carbamoyl | NC(=O)c1nccs1 | NC(=O)c1nc[c]s1 + [H] | 118.7 |
| amino | Nc1nccs1 | Nc1nc[c]s1 + [H] | 118.8 |
| fluoro | Fc1nccs1 | Fc1nc[c]s1 + [H] | 118.8 |
| H | c1cscn1 | [c]1cncs1 + [H] | 118.9 |
| trifluoromethyl | FC(F)(F)c1nccs1 | FC(F)(F)c1nc[c]s1 + [H] | 119.0 |

| substituent | molecule | product | bond dissociation enthalpy (kcal/mol) |
| --- | --- | --- | --- |
| dimethylamino | CN(C)CC(=O)c1cccc(CO)c1 | CN(C)CC(=O)c1cc[c]c(CO)c1 + [H] | 112.5 |
| cyclopropyl | O=C(CC1CC1)c1cccc(CO)c1 | O=C(CC1CC1)c1cc[c]c(CO)c1 + [H] | 112.7 |
| methylsulfonyl | CS(=O)(=O)CC(=O)c1cccc(CO)c1 | CS(=O)(=O)CC(=O)c1cc[c]c(CO)c1 + [H] | 112.7 |
| acetoxy | CC(=O)OCC(=O)c1cccc(CO)c1 | CC(=O)OCC(=O)c1cc[c]c(CO)c1 + [H] | 112.8 |
| tert-butyl | CC(C)(C)CC(=O)c1cccc(CO)c1 | CC(C)(C)CC(=O)c1cc[c]c(CO)c1 + [H] | 112.8 |
| mercapto | O=C(CS)c1cccc(CO)c1 | O=C(CS)c1cc[c]c(CO)c1 + [H] | 112.8 |
| amino | NCC(=O)c1cccc(CO)c1 | NCC(=O)c1cc[c]c(CO)c1 + [H] | 112.9 |
| hydroxymethyl | O=C(CCO)c1cccc(CO)c1 | O=C(CCO)c1cc[c]c(CO)c1 + [H] | 112.9 |
| methoxycarbonyl | COC(=O)CC(=O)c1cccc(CO)c1 | COC(=O)CC(=O)c1cc[c]c(CO)c1 + [H] | 113.0 |
| fluoro | O=C(CF)c1cccc(CO)c1 | O=C(CF)c1cc[c]c(CO)c1 + [H] | 113.1 |
| benzyl | O=C(CCc1ccccc1)c1cccc(CO)c1 | O=C(CCc1ccccc1)c1cc[c]c(CO)c1 + [H] | 113.1 |
| ethynyl | C#CCC(=O)c1cccc(CO)c1 | C#CCC(=O)c1cc[c]c(CO)c1 + [H] | 113.2 |

### Deprotonation enthalpy

| substituent | molecule | product | deprotonation enthalpy (kcal/mol) |
| --- | --- | --- | --- |
| nitro | C=CC(OC(=O)CCCO)[N+](=O)[O-] | C=CC(OC(=O)[CH-]CCO)[N+](=O)[O-] | 346.8 |
| formyl | C=CC(C=O)OC(=O)CCCO | C=CC(C=O)OC(=O)[CH-]CCO | 350.9 |
| 2-oxopropyl | C=CC(CC(C)=O)OC(=O)CCCO | C=CC(CC(C)=O)OC(=O)[CH-]CCO | 351.6 |
| dimethylamino | C=CC(OC(=O)CCCO)N(C)C | C=CC(OC(=O)[CH-]CCO)N(C)C | 357.0 |
| cyclopropyl | C=CC(OC(=O)CCCO)C1CC1 | C=CC(OC(=O)[CH-]CCO)C1CC1 | 357.7 |
| 4-chlorophenyl | C=CC(OC(=O)CCCO)c1ccc(Cl)cc1 | C=CC(OC(=O)[CH-]CCO)c1ccc(Cl)cc1 | 358.0 |
| H | C=CCOC(=O)CCCO | C=CCOC(=O)[CH-]CCO | 359.7 |